## Acidities, computed (isolated molecules, 298.15 K, from a machine-learned potential, ±0.5 kcal/mol)

### O=C1OC(Br)CC1O

ion formed	atom	deprotonation enthalpy (kcal/mol)
O=C1OC(Br)CC1[O-]	O	353.6
O=C1OC(Br)C[C-]1O	C	357.3

### CN(C)c1cccc(OCCN)c1

ion formed	atom	deprotonation enthalpy (kcal/mol)
CN(C)c1cccc(OCC[NH-])c1	N	391.2

### CSc1cccc(CCC#N)c1

ion formed	atom	deprotonation enthalpy (kcal/mol)
CSc1cccc(C[CH-]C#N)c1	C	366.7

### CN(CC(F)(F)F)C(=O)CCN

ion formed	atom	deprotonation enthalpy (kcal/mol)
CN(CC(F)(F)F)C(=O)[CH-]CN	C	363.8
CN(CC(F)(F)F)C(=O)CC[NH-]	N	385.1

### CS(=O)CP(=O)(O)O

ion formed	atom	deprotonation enthalpy (kcal/mol)
CS(=O)CP(=O)([O-])O	O	325.7
CS(=O)[CH-]P(=O)(O)O	C	346.2

### COC(=O)C=Cc1cccc(CC#N)c1

ion formed	atom	deprotonation enthalpy (kcal/mol)
COC(=O)C=Cc1cccc([CH-]C#N)c1	C	344.5

### COC(=O)N1CCOC(CO)C1

ion formed	atom	deprotonation enthalpy (kcal/mol)
COC(=O)N1CCOC(C[O-])C1	O	368.6

### COC(=O)CNS(=O)(=O)C[N+](=O)[O-]

ion formed	atom	deprotonation enthalpy (kcal/mol)
COC(=O)CNS(=O)(=O)[CH-][N+](=O)[O-]	C	326.9
COC(=O)C[N-]S(=O)(=O)C[N+](=O)[O-]	N	329.5
COC(=O)[CH-]NS(=O)(=O)C[N+](=O)[O-]	C	343.3

### CON(Cl)C(=O)O

ion formed	atom	deprotonation enthalpy (kcal/mol)
CON(Cl)C(=O)[O-]	O	328.6